Conformers (computed, gas phase, atoms numbered as in the SMILES, hydrogens last, ±0.1 kcal/mol):

**O=C(C[C@@H]1CO1)[C@H](O)c1ccncc1**

| conformer | shape | energy above the lowest (kcal/mol) |
| --- | --- | --- |
| 1 | O1-C2-C3-C4 -106°; C2-C3-C4-C5 21°; O1-C2-C7-O8 -3°; C2-C7-O8-H21 4°; C2-C7-C9-C10 -90°; hydrogen bond O8-H···O1 1.95 Å | 0.00 |
| 2 | O1-C2-C3-C4 82°; C2-C3-C4-C5 132°; O1-C2-C7-O8 -156°; C2-C7-O8-H21 46°; C2-C7-C9-C10 116°; hydrogen bond O8-H···O6 1.90 Å | 0.16 |
| 3 | O1-C2-C3-C4 79°; C2-C3-C4-C5 -84°; O1-C2-C7-O8 0°; C2-C7-O8-H21 3°; C2-C7-C9-C10 81°; hydrogen bond O8-H···O1 1.97 Å | 0.54 |
| 4 | O1-C2-C3-C4 -4°; C2-C3-C4-C5 -95°; O1-C2-C7-O8 1°; C2-C7-O8-H21 2°; C2-C7-C9-C10 85°; hydrogen bond O8-H···O1 1.96 Å | 0.57 |

**O=C(CCCO)[C@@H](O)B(O)O**

| conformer | shape | energy above the lowest (kcal/mol) |
| --- | --- | --- |
| 1 | O1-C2-C3-C4 11°; C2-C3-C4-C5 -178°; C3-C4-C5-O6 62°; C4-C5-O6-H18 -179°; O1-C2-C7-O8 -2°; hydrogen bond O8-H···O1 1.95 Å; hydrogen bond O11-H···O8 2.10 Å | 0.00 |
| 2 | O1-C2-C3-C4 -58°; C2-C3-C4-C5 -63°; C3-C4-C5-O6 -59°; C4-C5-O6-H18 71°; O1-C2-C7-O8 127°; hydrogen bond O6-H···O8 2.10 Å; hydrogen bond O10-H···O8 2.16 Å | 5.35 |
| 3 | O1-C2-C3-C4 -9°; C2-C3-C4-C5 -70°; C3-C4-C5-O6 -177°; C4-C5-O6-H18 -172°; O1-C2-C7-O8 -157°; hydrogen bond O8-H···O11 2.29 Å | 11.52 |

**O=C(CCCO)[C@@H](O)C(F)(F)F**

| conformer | shape | energy above the lowest (kcal/mol) |
| --- | --- | --- |
| 1 | O1-C2-C3-C4 41°; C2-C3-C4-C5 75°; C3-C4-C5-O6 -50°; C4-C5-O6-H19 -66°; O1-C2-C7-O8 -5°; hydrogen bond O8-H···O1 1.96 Å | 0.00 |
| 2 | O1-C2-C3-C4 129°; C2-C3-C4-C5 -62°; C3-C4-C5-O6 66°; C4-C5-O6-H19 -167°; O1-C2-C7-O8 -4°; hydrogen bond O8-H···O1 1.93 Å | 0.47 |
| 3 | O1-C2-C3-C4 17°; C2-C3-C4-C5 65°; C3-C4-C5-O6 54°; C4-C5-O6-H19 180°; O1-C2-C7-O8 -2°; hydrogen bond O8-H···O1 1.95 Å | 0.72 |
| 4 | O1-C2-C3-C4 12°; C2-C3-C4-C5 -180°; C3-C4-C5-O6 -60°; C4-C5-O6-H19 -179°; O1-C2-C7-O8 -1°; hydrogen bond O8-H···O1 1.94 Å | 1.11 |
| 5 | O1-C2-C3-C4 -15°; C2-C3-C4-C5 -72°; C3-C4-C5-O6 -60°; C4-C5-O6-H19 173°; O1-C2-C7-O8 -12°; hydrogen bond O8-H···O1 1.97 Å | 1.15 |

**O=C(CCCO)[C@@H](O)CCl**

| conformer | shape | energy above the lowest (kcal/mol) |
| --- | --- | --- |
| 1 | O1-C2-C3-C4 -60°; C2-C3-C4-C5 -74°; C3-C4-C5-O6 55°; C4-C5-O6-H17 62°; O1-C2-C7-O8 151°; hydrogen bond O8-H···O6 1.98 Å | 0.00 |
| 2 | O1-C2-C3-C4 66°; C2-C3-C4-C5 78°; C3-C4-C5-O6 -56°; C4-C5-O6-H17 87°; O1-C2-C7-O8 -161°; hydrogen bond O6-H···O8 1.92 Å | 0.14 |
| 3 | O1-C2-C3-C4 8°; C2-C3-C4-C5 176°; C3-C4-C5-O6 -61°; C4-C5-O6-H17 -70°; O1-C2-C7-O8 3°; hydrogen bond O8-H···O1 1.99 Å | 0.49 |
| 4 | O1-C2-C3-C4 127°; C2-C3-C4-C5 -63°; C3-C4-C5-O6 67°; C4-C5-O6-H17 -165°; O1-C2-C7-O8 0°; hydrogen bond O8-H···O1 1.97 Å | 0.67 |
| 5 | O1-C2-C3-C4 -1°; C2-C3-C4-C5 -71°; C3-C4-C5-O6 -57°; C4-C5-O6-H17 179°; O1-C2-C7-O8 -1°; hydrogen bond O8-H···O1 1.93 Å | 1.08 |

**O=C(CCCl)[C@@H](O)CF**

| conformer | shape | energy above the lowest (kcal/mol) |
| --- | --- | --- |
| 1 | O1-C2-C3-C4 29°; C2-C3-C4-Cl5 71°; O1-C2-C6-O7 4°; C2-C6-O7-H15 -3°; C2-C6-C8-F9 -48°; hydrogen bond O7-H···O1 2.00 Å | 0.00 |
| 2 | O1-C2-C3-C4 -36°; C2-C3-C4-Cl5 -68°; O1-C2-C6-O7 -5°; C2-C6-O7-H15 3°; C2-C6-C8-F9 76°; hydrogen bond O7-H···O1 1.98 Å | 0.01 |
| 3 | O1-C2-C3-C4 29°; C2-C3-C4-Cl5 70°; O1-C2-C6-O7 -3°; C2-C6-O7-H15 1°; C2-C6-C8-F9 67°; hydrogen bond O7-H···O1 1.98 Å | 0.03 |
| 4 | O1-C2-C3-C4 6°; C2-C3-C4-Cl5 179°; O1-C2-C6-O7 2°; C2-C6-O7-H15 0°; C2-C6-C8-F9 -47°; hydrogen bond O7-H···O1 2.00 Å | 0.15 |

**O=C(CCF)[C@@H](O)C1CCC1**

| conformer | shape | energy above the lowest (kcal/mol) |
| --- | --- | --- |
| 1 | O1-C2-C3-C4 -49°; C2-C3-C4-F5 -69°; O1-C2-C6-O7 -13°; C2-C6-O7-H17 10°; C2-C6-C8-C9 -67°; hydrogen bond O7-H···O1 2.01 Å | 0.00 |
| 2 | O1-C2-C3-C4 11°; C2-C3-C4-F5 -180°; O1-C2-C6-O7 0°; C2-C6-O7-H17 -2°; C2-C6-C8-C9 -167°; hydrogen bond O7-H···O1 1.98 Å | 0.17 |
| 3 | O1-C2-C3-C4 -53°; C2-C3-C4-F5 177°; O1-C2-C6-O7 -10°; C2-C6-O7-H17 6°; C2-C6-C8-C9 -169°; hydrogen bond O7-H···O1 2.00 Å | 0.96 |
| 4 | O1-C2-C3-C4 117°; C2-C3-C4-F5 71°; O1-C2-C6-O7 -1°; C2-C6-O7-H17 -1°; C2-C6-C8-C9 -62°; hydrogen bond O7-H···O1 1.96 Å | 1.17 |